## Computed deprotonation enthalpies (isolated molecules, 298.15 K, ±0.5 kcal/mol)

### NC(=O)c1cnc(N)nc1

ion formed             atom  deprotonation enthalpy (kcal/mol)
[NH-]C(=O)c1cnc(N)nc1  N     349.4
[NH-]c1ncc(C(N)=O)cn1  N     349.8

### CC(C=O)c1cccs1

ion formed         atom  deprotonation enthalpy (kcal/mol)
C[C-](C=O)c1cccs1  C     345.8

### O=C(c1ccc([N+](=O)[O-])cc1)C1CO1

ion formed                           atom  deprotonation enthalpy (kcal/mol)
O=C(c1ccc([N+](=O)[O-])cc1)[C-]1CO1  C     355.3